**Bond dissociation enthalpies, computed (isolated molecules, 298.15 K, machine-learned potential, ±1.9 kJ/mol)**

C=CC1COC(O)C1

| bond | radicals formed | bond dissociation enthalpy (kJ/mol) |
| --- | --- | --- |
| C-C | [CH]=C (vinyl radical) + OC1C[CH]CO1 | 414.4 |
| C-O | C=CC1C[CH]OC1 + [OH] (hydroxyl radical) | 413.4 |
| C-H | [CH]=CC1COC(O)C1 + [H] (hydrogen atom) | 466.3 |
| C-H | C=[C]C1COC(O)C1 + [H] (hydrogen atom) | 453.7 |
| C-H | C=C[C]1COC(O)C1 + [H] (hydrogen atom) | 349.1 |
| C-H | C=CC1[CH]OC(O)C1 + [H] (hydrogen atom) | 396.8 |
| C-H | C=CC1CO[C](O)C1 + [H] (hydrogen atom) | 402.1 |
| O-H | C=CC1COC([O])C1 + [H] (hydrogen atom) | 444.0 |
| C-H | C=CC1[CH]C(O)OC1 + [H] (hydrogen atom) | 419.4 |

C=CC(C)OC(C)=N

| bond | radicals formed | bond dissociation enthalpy (kJ/mol) |
| --- | --- | --- |
| C-C | [CH]=C (vinyl radical) + C[CH]OC(C)=N | 411.5 |
| C-C | C=C[CH]OC(C)=N + [CH3] (methyl radical) | 311.2 |
| C-O | C=C[CH]C + CC(=N)[O] | 274.0 |
| C-O | C=CC(C)[O] + C[C]=N | 411.5 |
| C-C | C=CC(C)O[C]=N + [CH3] (methyl radical) | 395.8 |
| C-H | [CH]=CC(C)OC(C)=N + [H] (hydrogen atom) | 464.3 |
| C-H | C=[C]C(C)OC(C)=N + [H] (hydrogen atom) | 457.5 |
| C-H | C=C[C](C)OC(C)=N + [H] (hydrogen atom) | 353.1 |
| C-H | [CH2]C(C=C)OC(C)=N + [H] (hydrogen atom) | 430.6 |
| C-H | [CH2]C(=N)OC(C)C=C + [H] (hydrogen atom) | 402.8 |
| N-H | C=CC(C)OC(C)=[N] + [H] (hydrogen atom) | 410.3 |

O=C1OCCC1S

| bond | radicals formed | bond dissociation enthalpy (kJ/mol) |
| --- | --- | --- |
| C-S | O=C1[CH]CCO1 + [SH] (sulfanyl radical) | 287.0 |
| C-H | O=C1O[CH]CC1S + [H] (hydrogen atom) | 409.8 |
| C-H | O=C1OC[CH]C1S + [H] (hydrogen atom) | 413.7 |
| C-H | O=C1OCC[C]1S + [H] (hydrogen atom) | 351.8 |
| S-H | O=C1OCCC1[S] + [H] (hydrogen atom) | 370.8 |